## Calculated enthalpies of isomers (gas phase, 298.15 K, ±1.4 kJ/mol)

### C14H22N4O3P2S

| isomer | ΔH relative to the lowest isomer listed (kJ/mol) |
| --- | --- |
| CC[P@@](C)N(C(=O)N[C@@H](CO)c1csnn1)c1occc1P(C)C | 0 |
| CC[P@@](C)N(C(=O)N[C@H](CO)c1csnn1)c1occc1P(C)C | 7 |

### C8H15FO

| isomer | ΔH relative to the lowest isomer listed (kJ/mol) |
| --- | --- |
| CC(C)(C)CC(=O)CCF | 0 |
| CC(C)(C)C[C@@H](F)CC=O | 13 |
| CC(C)(C)[C@@H](C=O)CCF | 26 |
| CO[C@H]1CC[C@@H](CF)CC1 | 41 |
| C[C@@]1(F)CCCCOCC1 | 41 |
| OCC[C@@H](F)CC1CCC1 | 93 |

### C12H19N5O2S

| isomer | ΔH relative to the lowest isomer listed (kJ/mol) |
| --- | --- |
| C[C@@H]1N[C@@H]2CCOC[C@@H](O/C=C/n3ncnn3)C[C@@H]2S1 | 0 |
| C[C@@H]1N[C@@H]2CCOC[C@@H](O/C=C/n3ncnn3)C[C@H]2S1 | 5 |
| C[C@@H]1N[C@H]2CCOC[C@@H](O/C=C/n3ncnn3)C[C@H]2S1 | 8 |
| C[C@@H]1N[C@H]2CCOC[C@H](O/C=C/n3ncnn3)C[C@@H]2S1 | 11 |